# Isomers (computed, isolated molecules, 298.15 K)

## C8H11NO3 (±0.2 kcal/mol)

{"isomer": "CC(=O)CC(=O)/C=C\\CC(N)=O", "delta_h_relative_to_the_lowest_isomer_listed_kcal_per_mol": 1.5}
{"isomer": "CC(=O)CC(=O)/C=C/CC(N)=O", "delta_h_relative_to_the_lowest_isomer_listed_kcal_per_mol": 0.0}

## C10H9ClN2 (±0.6 kcal/mol)

{"isomer": "Clc1nc2ccc(C3CC3)cc2[nH]1", "delta_h_relative_to_the_lowest_isomer_listed_kcal_per_mol": 12.7}
{"isomer": "Clc1cc(Cc2ccccc2)n[nH]1", "delta_h_relative_to_the_lowest_isomer_listed_kcal_per_mol": 12.7}
{"isomer": "Cc1ccc(-c2cc(Cl)[nH]n2)cc1", "delta_h_relative_to_the_lowest_isomer_listed_kcal_per_mol": 8.5}
{"isomer": "Clc1ccc2nc(C3CC3)[nH]c2c1", "delta_h_relative_to_the_lowest_isomer_listed_kcal_per_mol": 7.0}
{"isomer": "Cc1cc(-c2ccc(Cl)cc2)n[nH]1", "delta_h_relative_to_the_lowest_isomer_listed_kcal_per_mol": 3.8}
{"isomer": "Nc1ccc(-c2ccc(Cl)[nH]2)cc1", "delta_h_relative_to_the_lowest_isomer_listed_kcal_per_mol": 0.0}

## C20H24N2 (±0.3 kcal/mol)

{"isomer": "C[C@H](c1ccccc1)c1ccccc1/C=C\\N1CCCNC1", "delta_h_relative_to_the_lowest_isomer_listed_kcal_per_mol": 4.0}
{"isomer": "C[C@H](c1ccccc1)c1ccccc1/C=C/N1CCCNC1", "delta_h_relative_to_the_lowest_isomer_listed_kcal_per_mol": 0.0}